Electron affinities of radicals (computed, isolated molecules, 298.15 K, ±2 kJ/mol):

radical	anion	electron affinity (kJ/mol)
O=C([CH]O)C=C[N+](=O)[O-]	O=C(C=C[N+](=O)[O-])[CH-]O	257
[O]CC(=O)C=C[N+](=O)[O-]	O=C(C=C[N+](=O)[O-])C[O-]	300